Bond lengths and angles (computed, isolated molecules, atoms numbered as in the SMILES, hydrogens last)

**CC(C)(C)[C@@H]1CC[C@@H]2S[C@@H](Nc3ccoc3)C[C@H]2N1**

bond: length (Å)
C1-C2: 1.532
C2-C3: 1.528
C2-C4: 1.530
C2-C5: 1.564
C5-C6: 1.538
C6-C7: 1.536
C7-C8: 1.514
C8-S9: 1.814
S9-C10: 1.870
C10-N11: 1.440
N11-C12: 1.403
C12:C13: 1.435
C13:C14: 1.355
C14:O15: 1.352
O15:C16: 1.366
C10-C17: 1.528
C17-C18: 1.513
C18-N19: 1.448
N19-C5: 1.469
C18-C8: 1.517
C16:C12: 1.359

angle: value (degrees)
C1-C2-C3: 107.9
C1-C2-C4: 107.8
C1-C2-C5: 107.3
C3-C2-C4: 108.7
C3-C2-C5: 109.5
C4-C2-C5: 115.4
C2-C5-C6: 114.8
C2-C5-N19: 117.4
C6-C5-N19: 108.9
C5-C6-C7: 115.4
C6-C7-C8: 108.2
C7-C8-S9: 116.2
C7-C8-C18: 109.8
S9-C8-C18: 104.2

**CC(C)(C)[C@@H]1CC[C@@H]2SCN[C@@H](S(=O)(=O)Nc3ccccc3N)[C@@H]21**

bond: length (Å)
C1-C2: 1.532
C2-C3: 1.529
C2-C4: 1.533
C2-C5: 1.544
C5-C6: 1.534
C6-C7: 1.540
C7-C8: 1.547
C8-S9: 1.805
S9-C10: 1.822
C10-N11: 1.448
N11-C12: 1.439
C12-S13: 1.832
S13=O14: 1.431
S13=O15: 1.431
S13-N16: 1.627
N16-C17: 1.417
C17:C18: 1.391
C18:C19: 1.391
C19:C20: 1.388
C20:C21: 1.390
C21:C22: 1.392
C22-N23: 1.409
C12-C24: 1.543
C24-C5: 1.547
C24-C8: 1.541
C22:C17: 1.405

angle: value (degrees)
C1-C2-C3: 108.8
C1-C2-C4: 107.8
C1-C2-C5: 115.5
C3-C2-C4: 108.4
C3-C2-C5: 109.0
C4-C2-C5: 107.1
C2-C5-C6: 118.0
C2-C5-C24: 121.8
C6-C5-C24: 102.1
C5-C6-C7: 104.1
C6-C7-C8: 105.1
C7-C8-S9: 116.0
C7-C8-C24: 105.9
S9-C8-C24: 116.0

**CC(C)(C)[C@@H]1CC[C@H]2SCN[C@@H](S(=O)(=O)Nc3ccccc3N)[C@@H]12**

bond: length (Å)
C1-C2: 1.529
C2-C3: 1.530
C2-C4: 1.528
C2-C5: 1.544
C5-C6: 1.548
C6-C7: 1.528
C7-C8: 1.522
C8-S9: 1.806
S9-C10: 1.802
C10-N11: 1.447
N11-C12: 1.423
C12-S13: 1.848
S13=O14: 1.436
S13=O15: 1.433
S13-N16: 1.668
N16-C17: 1.435
C17:C18: 1.392
C18:C19: 1.388
C19:C20: 1.391
C20:C21: 1.387
C21:C22: 1.396
C22-N23: 1.398
C12-C24: 1.549
C24-C5: 1.557
C24-C8: 1.546
C22:C17: 1.401

angle: value (degrees)
C1-C2-C3: 108.4
C1-C2-C4: 109.1
C1-C2-C5: 108.4
C3-C2-C4: 109.1
C3-C2-C5: 108.9
C4-C2-C5: 112.9
C2-C5-C6: 115.0
C2-C5-C24: 114.0
C6-C5-C24: 106.1
C5-C6-C7: 105.7
C6-C7-C8: 101.2
C7-C8-S9: 117.9
C7-C8-C24: 105.4
S9-C8-C24: 117.6